**Conformers (calculated, gas phase, atoms numbered as in the SMILES, hydrogens last, from a machine-learned potential, ±0.1 kcal/mol)**

NC(=O)c1ccccc1NC(=O)[C@@H]1OC[C@H](CCO)CO1

conformer: shape | energy above the lowest (kcal/mol)
1: H22-N1-C2-O3 -162°; N1-C2-C4-C5 24°; C8-C9-N10-C11 0°; C9-N10-C11-O12 -3°; N10-C11-C13-O14 -32°; C11 on C13 axial; C17 on C16 equatorial; hydrogen bond N10-H···O3 1.85 Å | 0.00
2: H22-N1-C2-O3 -162°; N1-C2-C4-C5 26°; C8-C9-N10-C11 -7°; C9-N10-C11-O12 -2°; N10-C11-C13-O14 25°; hydrogen bond N10-H···O3 1.89 Å | 0.93
3: H22-N1-C2-O3 -161°; N1-C2-C4-C5 21°; C8-C9-N10-C11 -16°; C9-N10-C11-O12 2°; N10-C11-C13-O14 132°; hydrogen bond N10-H···O3 1.85 Å; hydrogen bond O19-H···O14 1.99 Å | 1.70
4: H22-N1-C2-O3 155°; N1-C2-C4-C5 -48°; C8-C9-N10-C11 134°; C9-N10-C11-O12 -3°; N10-C11-C13-O14 -30°; C11 on C13 axial; C17 on C16 equatorial | 2.18
5: H22-N1-C2-O3 160°; N1-C2-C4-C5 -24°; C8-C9-N10-C11 11°; C9-N10-C11-O12 -2°; N10-C11-C13-O14 30°; hydrogen bond N10-H···O3 1.87 Å | 3.10

NC(=O)c1ccccc1NC(=O)[C@@H]1OC[C@@H](CCO)CO1

1: H22-N1-C2-O3 8°; N1-C2-C4-C5 -25°; C8-C9-N10-C11 12°; C9-N10-C11-O12 -2°; N10-C11-C13-O14 35°; C11 on C13 equatorial; C17 on C16 equatorial; hydrogen bond N10-H···O3 1.88 Å | 0.00
2: H22-N1-C2-O3 160°; N1-C2-C4-C5 -24°; C8-C9-N10-C11 11°; C9-N10-C11-O12 2°; N10-C11-C13-O14 87°; C11 on C13 equatorial; C17 on C16 equatorial; hydrogen bond N10-H···O3 1.86 Å | 0.71
3: H22-N1-C2-O3 -160°; N1-C2-C4-C5 25°; C8-C9-N10-C11 -11°; C9-N10-C11-O12 1°; N10-C11-C13-O14 86°; C11 on C13 equatorial; C17 on C16 equatorial; hydrogen bond N10-H···O3 1.87 Å | 1.23
4: H22-N1-C2-O3 7°; N1-C2-C4-C5 -22°; C8-C9-N10-C11 20°; C9-N10-C11-O12 -1°; N10-C11-C13-O14 -32°; C11 on C13 axial; C17 on C16 axial; hydrogen bond N10-H···O3 1.85 Å | 2.05
5: H22-N1-C2-O3 11°; N1-C2-C4-C5 151°; C8-C9-N10-C11 -22°; C9-N10-C11-O12 0°; N10-C11-C13-O14 31°; C11 on C13 equatorial; C17 on C16 equatorial | 3.07

CC(=O)NCN[C@H]1CC[C@H](C#Cc2ccccc2)[C@H](C(F)F)C1

1: C1-C2-N4-C5 -178°; C2-N4-C5-N6 98°; N4-C5-N6-C7 -60°; C5-N6-C7-C8 168°; C10-C19-C20-F21 -80°; N6 on C7 axial; C11 on C10 axial; C20 on C19 equatorial | 0.00
2: C1-C2-N4-C5 -10°; C2-N4-C5-N6 -75°; N4-C5-N6-C7 -168°; C5-N6-C7-C8 170°; C10-C19-C20-F21 175°; N6 on C7 axial; C11 on C10 axial; C20 on C19 equatorial | 1.21
3: C1-C2-N4-C5 -176°; C2-N4-C5-N6 65°; N4-C5-N6-C7 58°; C5-N6-C7-C8 74°; C10-C19-C20-F21 -157°; N6 on C7 equatorial; C11 on C10 equatorial; C20 on C19 axial | 1.40
4: C1-C2-N4-C5 -178°; C2-N4-C5-N6 66°; N4-C5-N6-C7 55°; C5-N6-C7-C8 69°; C10-C19-C20-F21 -161°; N6 on C7 equatorial; C11 on C10 equatorial; C20 on C19 axial | 1.44
5: C1-C2-N4-C5 -173°; C2-N4-C5-N6 71°; N4-C5-N6-C7 176°; C5-N6-C7-C8 59°; C10-C19-C20-F21 -81°; N6 on C7 axial; C11 on C10 axial; C20 on C19 equatorial | 1.44

CC(=O)NCN[C@H]1CC[C@@H](C#Cc2ccccc2)[C@H](C(F)F)C1

1: C1-C2-N4-C5 -179°; C2-N4-C5-N6 64°; N4-C5-N6-C7 53°; C5-N6-C7-C8 65°; C10-C19-C20-F21 -51°; N6 on C7 axial; C11 on C10 equatorial; C20 on C19 equatorial | 0.00
2: C1-C2-N4-C5 13°; C2-N4-C5-N6 79°; N4-C5-N6-C7 51°; C5-N6-C7-C8 65°; C10-C19-C20-F21 176°; N6 on C7 axial; C11 on C10 equatorial; C20 on C19 equatorial | 1.23
3: C1-C2-N4-C5 175°; C2-N4-C5-N6 -73°; N4-C5-N6-C7 178°; C5-N6-C7-C8 173°; C10-C19-C20-F21 -53°; N6 on C7 axial; C11 on C10 equatorial; C20 on C19 equatorial | 1.91
4: C1-C2-N4-C5 -15°; C2-N4-C5-N6 -64°; N4-C5-N6-C7 -81°; C5-N6-C7-C8 81°; C10-C19-C20-F21 176°; N6 on C7 axial; C11 on C10 equatorial; C20 on C19 equatorial | 1.93
5: C1-C2-N4-C5 -180°; C2-N4-C5-N6 -65°; N4-C5-N6-C7 -53°; C5-N6-C7-C8 178°; C10-C19-C20-F21 -61° | 2.58

O=Cc1nc(C(=O)O)cs1

1: O1-C2-C3-N4 -180°; N4-C5-C6-O7 -180°; C5-C6-O8-H12 0°; hydrogen bond O8-H···N4 2.11 Å | 0.00
2: O1-C2-C3-N4 180°; N4-C5-C6-O7 180°; C5-C6-O8-H12 -180° | 0.70
3: O1-C2-C3-N4 -180°; N4-C5-C6-O7 -1°; C5-C6-O8-H12 180° | 1.30
4: O1-C2-C3-N4 0°; N4-C5-C6-O7 180°; C5-C6-O8-H12 0°; hydrogen bond O8-H···N4 2.10 Å | 3.66
5: O1-C2-C3-N4 -1°; N4-C5-C6-O7 180°; C5-C6-O8-H12 180° | 5.41

CCOc1cccc(S[C@H](C)c2nnno2)c1

1: C1-C2-O3-C4 -177°; C2-O3-C4-C5 176°; C7-C8-S9-C10 -98°; C8-S9-C10-C11 65°; S9-C10-C12-N13 116° | 0.00
2: C1-C2-O3-C4 180°; C2-O3-C4-C5 -1°; C7-C8-S9-C10 90°; C8-S9-C10-C11 70°; S9-C10-C12-N13 113° | 1.04
3: C1-C2-O3-C4 -177°; C2-O3-C4-C5 -3°; C7-C8-S9-C10 79°; C8-S9-C10-C11 175°; S9-C10-C12-N13 -112° | 1.13
4: C1-C2-O3-C4 179°; C2-O3-C4-C5 1°; C7-C8-S9-C10 93°; C8-S9-C10-C11 68°; S9-C10-C12-N13 -84° | 1.83
5: C1-C2-O3-C4 179°; C2-O3-C4-C5 2°; C7-C8-S9-C10 -90°; C8-S9-C10-C11 65°; S9-C10-C12-N13 -87° | 1.91